**Calculated tautomeric equilibria (gas phase, 298.15 K, from a machine-learned potential, ±0.5 kcal/mol)**

tautomer A	tautomer B	ΔH (A to B) (kcal/mol)	ΔG (A to B) (kcal/mol)	B at equilibrium (%)
COC1C(=O)N=C(O)C1=[N+]([O-])O	COC1C(=O)NC(=O)C1[N+](=O)[O-]	-23.1	-24.0	>99
COC1=C(O)NC(=O)C1[N+](=O)[O-]	COC1C(=O)NC(=O)C1[N+](=O)[O-]	-21.6	-21.0	>99
COC1C(O)=NC(O)=C1[N+](=O)[O-]	COC1C(=O)NC(=O)C1[N+](=O)[O-]	-22.1	-22.7	>99
COC1C(=O)NC(O)=C1[N+](=O)[O-]	COC1C(=O)NC(=O)C1[N+](=O)[O-]	-9.6	-10.0	>99
CN(C)C=C(O)OCP(C)C	CN(C)CC(=O)OCP(C)C	-22.7	-22.7	>99
C=C(O)N=C1C=CC=C2CC(=C(N)O)N=C21	CC(=O)Nc1cccc2cc(C(N)=O)[nH]c12	-71.7	-72.8	>99
CC(=O)Nc1cccc2cc(C(=N)O)[nH]c12	CC(=O)Nc1cccc2cc(C(N)=O)[nH]c12	-11.8	-12.2	>99
CC(O)=Nc1cccc2c1=NC(=C(N)O)C=2	CC(=O)Nc1cccc2cc(C(N)=O)[nH]c12	-33.6	-34.5	>99
C=C(O)Nc1cccc2c1=NC(C(=N)O)C=2	CC(=O)Nc1cccc2cc(C(N)=O)[nH]c12	-64.2	-64.8	>99